# Computed reaction energies (gas phase, 298.15 K, ±1.5 to 4 kJ/mol)

{"reaction": "C=CCNC(=O)OCC(C)(C)C + O -> C=CCNC(=O)O + CC(C)(C)CO", "type": "hydrolysis of the C(=O)-O bond", "reaction_enthalpy_kj_per_mol": 17.4, "delta_g_kj_per_mol": 8.1, "log10_k": -1.4}
{"reaction": "C=CCNC(=O)OCC(C)(C)C + ClCl -> C=CCNC(=O)OC(Cl)C(C)(C)C + Cl", "type": "chlorination of a saturated carbon", "reaction_enthalpy_kj_per_mol": -130.2, "delta_g_kj_per_mol": -128.3, "log10_k": 22.5}
{"reaction": "COC(=O)C1CN(C)CCO1 + C -> CC1CN(C)CCO1 + COC=O", "type": "exchange of groups with methane", "reaction_enthalpy_kj_per_mol": 18.4, "delta_g_kj_per_mol": 9.3, "log10_k": -1.6}
{"reaction": "COC(=O)C1CN(C)CCO1 + ClCl -> COC(=O)C1CN(C)C(Cl)CO1 + Cl", "type": "chlorination of a saturated carbon", "reaction_enthalpy_kj_per_mol": -140.6, "delta_g_kj_per_mol": -139.2, "log10_k": 24.4}
{"reaction": "C1=CC1 + BrBr -> BrC1CC1Br", "type": "addition of bromine to the C=C bond", "reaction_enthalpy_kj_per_mol": -207.4, "delta_g_kj_per_mol": -160.7, "log10_k": 28.2}
{"reaction": "C1=CC1 + Br -> BrC1CC1", "type": "addition of hydrogen bromide to the C=C bond", "reaction_enthalpy_kj_per_mol": -169.1, "delta_g_kj_per_mol": -125.3, "log10_k": 21.9}
{"reaction": "SCSCc1ccncc1 + C -> CSCS + Cc1ccncc1", "type": "exchange of groups with methane", "reaction_enthalpy_kj_per_mol": 17.0, "delta_g_kj_per_mol": 3.0, "log10_k": -0.5}
{"reaction": "SCSCc1ccncc1 + ClCl -> SC(Cl)SCc1ccncc1 + Cl", "type": "chlorination of a saturated carbon", "reaction_enthalpy_kj_per_mol": -109.8, "delta_g_kj_per_mol": -106.9, "log10_k": 18.7}
{"reaction": "C=CC=CC(C=O)CO + ClCl -> C=CC=CC(Cl)(C=O)CO + Cl", "type": "chlorination of a saturated carbon", "reaction_enthalpy_kj_per_mol": -130.2, "delta_g_kj_per_mol": -126.6, "log10_k": 22.2}
{"reaction": "C=CC=CC(C=O)CO + Cl -> C=CCC(Cl)C(C=O)CO", "type": "addition of hydrogen chloride to the C=C bond", "reaction_enthalpy_kj_per_mol": -43.7, "delta_g_kj_per_mol": 0.8, "log10_k": -0.1}
{"reaction": "CC1CCCO1 + ClCl -> CC1CC(Cl)CO1 + Cl", "type": "chlorination of a saturated carbon", "reaction_enthalpy_kj_per_mol": -126.6, "delta_g_kj_per_mol": -123.4, "log10_k": 21.6}
{"reaction": "CC1CCCO1 + ClCl -> CC1CCC(Cl)O1 + Cl", "type": "chlorination of a saturated carbon", "reaction_enthalpy_kj_per_mol": -149.5, "delta_g_kj_per_mol": -145.4, "log10_k": 25.5}
{"reaction": "C#CCCC(CCO)OC(C)=O + C -> C#CC + CCC(CCO)OC(C)=O", "type": "exchange of groups with methane", "reaction_enthalpy_kj_per_mol": -4.5, "delta_g_kj_per_mol": -7.7, "log10_k": 1.4}
{"reaction": "C#CCCC(CCO)OC(C)=O + O -> C#CCCC(O)CCO + CC(=O)O", "type": "hydrolysis of the C(=O)-O bond", "reaction_enthalpy_kj_per_mol": 8.2, "delta_g_kj_per_mol": 1.8, "log10_k": -0.3}
{"reaction": "CON1CCC(S)C1 + ClCl -> CON1CCC(S)C1Cl + Cl", "type": "chlorination of a saturated carbon", "reaction_enthalpy_kj_per_mol": -133.6, "delta_g_kj_per_mol": -131.1, "log10_k": 23.0}
{"reaction": "CON1CCC(S)C1 + ClCl -> CON1CC(S)CC1Cl + Cl", "type": "chlorination of a saturated carbon", "reaction_enthalpy_kj_per_mol": -135.0, "delta_g_kj_per_mol": -132.5, "log10_k": 23.2}
{"reaction": "C=CC(N)C(=O)OCc1ccccc1 + C=CC=C -> NC(C(=O)OCc1ccccc1)C1CC=CCC1", "type": "Diels-Alder reaction with 1,3-butadiene", "reaction_enthalpy_kj_per_mol": -175.5, "delta_g_kj_per_mol": -111.0, "log10_k": 19.4}
{"reaction": "C=CC(N)C(=O)OCc1ccccc1 + O -> C=CC(N)C(=O)O + OCc1ccccc1", "type": "hydrolysis of the C(=O)-O bond", "reaction_enthalpy_kj_per_mol": 20.5, "delta_g_kj_per_mol": 12.3, "log10_k": -2.2}
{"reaction": "COC(=O)C1CCCCCC1N(C)C + C -> CC1CCCCCC1N(C)C + COC=O", "type": "exchange of groups with methane", "reaction_enthalpy_kj_per_mol": 44.1, "delta_g_kj_per_mol": 35.3, "log10_k": -6.2}
{"reaction": "COC(=O)C1CCCCCC1N(C)C + ClCl -> COC(=O)C1CCCCCC1N(C)CCl + Cl", "type": "chlorination of a saturated carbon", "reaction_enthalpy_kj_per_mol": -148.2, "delta_g_kj_per_mol": -146.5, "log10_k": 25.7}
{"reaction": "CC(=O)OC1CCN(S(C)(=O)=O)C(=O)C1 + ClCl -> CC(=O)OC1CC(=O)N(S(C)(=O)=O)C(Cl)C1 + Cl", "type": "chlorination of a saturated carbon", "reaction_enthalpy_kj_per_mol": -128.7, "delta_g_kj_per_mol": -126.0, "log10_k": 22.1}
{"reaction": "CC(=O)OC1CCN(S(C)(=O)=O)C(=O)C1 + ClCl -> CC(=O)OC1CCN(S(=O)(=O)CCl)C(=O)C1 + Cl", "type": "chlorination of a saturated carbon", "reaction_enthalpy_kj_per_mol": -100.7, "delta_g_kj_per_mol": -96.2, "log10_k": 16.9}
{"reaction": "CNC(=O)C(N)c1ccc(C#N)cc1 + ClCl -> CNC(=O)C(N)c1ccc(C#N)cc1Cl + Cl", "type": "chlorination of the aromatic ring", "reaction_enthalpy_kj_per_mol": -116.4, "delta_g_kj_per_mol": -112.9, "log10_k": 19.8}
{"reaction": "CNC(=O)C(N)c1ccc(C#N)cc1 + O -> CNC(=O)C(N)c1ccc(C(N)=O)cc1", "type": "addition of water to the C≡N bond", "reaction_enthalpy_kj_per_mol": -71.4, "delta_g_kj_per_mol": -23.7, "log10_k": 4.1}